Geometry (computed, gas phase, Å, at the energy minimum):

CN(C)[C@H](O)/C=C/[S@](C)=O, C6H13NO2S:

23
C6H13NO2S
O -2.0499 1.8568 -1.6631
H -3.1119 0.1418 0.2533
H 0.0972 0.9143 -1.2620
O 1.4619 0.3998 1.7601
H -3.2668 1.2873 1.6280
C -3.3234 1.1678 0.5472
H 1.3819 -0.9343 -2.1431
H 3.0311 -0.6406 -1.5495
H 2.1856 -0.1508 2.0717
C 0.2396 0.9331 -0.1861
C 2.1318 -1.2356 -1.3989
C 1.4871 0.2989 0.3568
H 2.3502 0.8379 -0.0509
H 0.1230 -1.7205 1.2229
H -0.6338 1.5942 1.6385
C -0.6990 1.5005 0.5627
H 0.7742 -2.9619 0.1456
H 2.3783 -2.2807 -1.5784
H -0.3165 -1.7193 -0.4970
C 0.4927 -1.9130 0.2186
N 1.6695 -1.0915 -0.0298
S -2.1031 2.2360 -0.2321
H -4.2996 1.4796 0.1854

Rotational constants (GHz): 1.984, 0.575, 0.543

CN(C)/C=C/[C@H](O)F, C5H10FNO:

18
C5H10FNO
O -0.2953 -3.4170 0.1268
C 0.3694 -1.1316 0.3630
H 1.2639 -1.2442 -0.2324
N 0.1583 1.2642 0.0147
C -0.1135 -2.3798 1.0237
C -0.8918 2.2211 -0.2711
C 1.2454 1.2558 -0.9344
H -0.4681 3.2220 -0.3225
H -1.4008 2.0091 -1.2186
H 0.5672 -2.7588 1.7842
F -1.3117 -2.1239 1.6800
C -0.2464 0.0522 0.5214
H 1.4993 2.2810 -1.1929
H 0.9874 0.7126 -1.8526
H -1.6283 2.1985 0.5285
H 2.1208 0.7854 -0.4910
H -0.7158 -3.0483 -0.6552
H -1.1402 0.1016 1.1283

Rotational constants (GHz): 4.292, 0.974, 0.852

CN(C)/C=C\[C@H](O)c1ccc(N)cc1, C11H16N2O:

30
C11H16N2O
H -3.6179 -0.7454 -0.0762
H -4.1146 -0.3088 2.3477
H 2.8890 -0.8567 1.0868
C -3.4933 0.5928 2.2555
C 2.5562 -0.5223 0.1111
H 4.1657 -1.5079 -0.9115
H 4.1762 -1.6292 -3.3190
C 0.6090 0.6281 1.2421
H -2.0514 -1.5837 1.9200
N -2.4426 0.4244 1.2595
H -3.6550 1.0114 -0.3382
H 1.4469 0.7079 -3.3615
N 3.6423 -0.7812 -3.4125
C -0.2395 -0.5604 1.6172
H 1.3186 0.7824 2.0641
C 1.7522 0.3481 -2.3867
H -2.2153 0.0806 -0.7896
C 1.4218 0.2781 0.0070
H -1.0656 1.5858 1.1406
H -3.0442 0.8079 3.2221
C 2.8810 -0.4651 -2.2805
C -1.5687 -0.6486 1.6326
H 0.1727 1.3609 -1.3438
H 0.3188 -1.4502 1.8821
H 3.1142 -0.7837 -4.2693
C 3.2794 -0.8945 -1.0139
C -3.0172 0.1736 -0.0609
O -0.1203 1.8162 1.0607
C 1.0328 0.7123 -1.2556
H -4.1311 1.4272 1.9702

Rotational constants (GHz): 1.667, 0.324, 0.304

COC(=O)[C@H](O)/C=C/[C@H]1CO1, C7H10O4:

21
C7H10O4
O 0.2083 1.5817 2.6709
C -2.9673 -1.4264 -1.5461
H -2.8951 -2.2234 -0.8118
O -0.4717 -2.2369 -1.8020
H 0.2872 0.7491 -2.0420
C 0.4180 0.4607 0.0600
O 1.6804 -0.6970 -1.6536
H 1.8671 2.6090 3.5149
C 1.3581 0.8188 2.3125
H 2.2827 -0.2810 0.6506
H 1.4743 -1.6270 -1.8117
H 1.5528 2.9258 1.7260
C 1.4016 0.2788 0.9369
H -3.8558 -0.8293 -1.3817
H -0.4689 1.0139 0.3425
C 1.4624 2.2591 2.5741
O -1.8645 -0.5193 -1.3987
C 0.4635 -0.0769 -1.3452
H 1.7001 0.1488 3.0941
H -2.9675 -1.8542 -2.5446
C -0.6658 -1.0741 -1.5452

Rotational constants (GHz): 1.990, 0.553, 0.466

COC(=O)[C@H](O)/C=C\[C@H]1CO1, C7H10O4:

21
C7H10O4
C 0.9613 1.6492 0.5355
H -1.8213 -1.0942 -2.3787
O -1.0623 -2.6685 -0.4088
O 1.5865 2.8812 0.9263
O 0.1590 -2.4001 1.9415
C -0.4293 -0.0976 1.6575
C -0.1098 1.1774 1.4275
H -0.4188 -3.0438 1.5125
H -0.1555 3.4160 -0.1603
H -0.4325 -0.2649 -3.1369
H 1.3029 -1.0899 0.8691
C -0.3925 -1.6762 -0.2597
H -0.6726 1.9613 1.9201
O -0.1304 -0.7871 -1.2135
C 0.2506 -1.3060 1.0665
C -0.7401 -1.0708 -2.4818
C 0.7787 2.8754 -0.2467
H 1.6511 0.9128 0.1435
H -0.3923 -2.0291 -2.8570
H -1.2491 -0.3383 2.3219
H 1.3165 2.9934 -1.1786

Rotational constants (GHz): 1.634, 0.715, 0.534

COC(=O)[C@H](O)/C=C/Cc1ccccc1, C12H14O3:

29
C12H14O3
O 0.8562 -2.9434 1.9905
C -1.1991 0.7394 -1.9310
H 0.9981 -1.0475 2.7354
C -1.0479 2.0976 -2.1866
H -1.0365 -2.7727 0.5311
H -2.0877 -1.7396 -1.5002
C 1.0140 -1.5689 1.7731
C 3.9335 0.2780 0.4754
C -2.1002 -1.1716 -0.5664
H 4.0126 1.3581 0.4890
C -1.6811 3.0340 -1.3759
H -1.5658 4.0904 -1.5736
C -1.9836 0.2957 -0.8667
C -1.0149 -1.7088 0.3280
C 2.3771 -1.3168 1.1526
H -2.9671 3.3241 0.3180
H 0.0090 0.0902 0.7234
H 3.9534 -0.0983 -0.5436
C -2.6155 1.2426 -0.0625
H -3.2270 0.9104 0.7668
O 2.6710 -0.0212 1.0877
C -0.0522 -0.9792 0.8849
H -3.0681 -1.3787 -0.1024
H 1.5967 -3.3729 1.5441
C -2.4674 2.6028 -0.3134
H 4.7408 -0.1764 1.0425
O 3.0935 -2.2043 0.7587
H -0.4392 2.4245 -3.0181
H -0.7027 0.0124 -2.5612

Rotational constants (GHz): 0.926, 0.333, 0.274